Distorted molecules, calculated positions (Å) and forces (eV/Å, ±0.009). Atoms in the order of the SMILES, hydrogens last

## CC(=O)OC=C=C[SiH3]

Energy above the relaxed shape: 7.490 eV

16
positions, forces
C -2.655 0.105 -2.203 -4.621 2.654 8.980
C -1.271 -0.193 -1.953 0.467 0.035 -6.062
O -0.690 -0.510 -3.050 0.265 0.321 4.170
O -0.862 -0.033 -0.714 2.672 -1.633 -0.690
C 0.587 -0.575 -0.576 -5.640 1.271 -13.790
C 1.029 -0.528 0.497 5.415 -3.294 15.758
C 1.443 -0.877 1.762 1.628 5.408 -3.015
Si 2.383 0.963 2.444 1.269 -16.269 12.017
H -3.298 0.191 -2.989 -0.251 -0.428 -2.945
H -3.132 1.213 -1.510 2.023 -2.511 -1.915
H -3.271 -0.466 -1.331 1.142 0.462 -2.076
H 1.128 -0.775 -1.560 -1.313 0.453 1.342
H 1.661 -1.822 2.229 -0.633 -0.171 -0.141
H 3.828 0.541 2.964 -1.184 0.752 -1.100
H 2.274 1.843 1.752 -1.662 11.572 -8.946
H 1.709 0.712 3.898 0.423 1.378 -1.586

## COCc1ccc(Cl)cc1

Energy above the relaxed shape: 0.389 eV

19
positions, forces
C -1.661 0.466 -2.086 0.013 -0.023 -0.018
O -0.341 0.950 -2.219 -0.013 0.015 -0.001
C 0.149 1.488 -1.009 0.016 -0.049 -0.042
C 0.386 0.440 0.050 -0.029 0.258 -0.401
C -0.038 0.629 1.360 0.003 1.102 -2.175
C 0.230 -0.351 2.234 -2.107 0.987 6.483
C 0.855 -1.503 1.981 1.198 -1.774 -1.344
Cl 1.141 -2.720 3.180 -0.110 0.255 -0.027
C 1.282 -1.719 0.675 0.221 -0.335 -0.188
C 1.047 -0.743 -0.282 0.009 -0.029 -0.026
H -2.343 1.271 -1.797 -0.005 0.017 0.006
H -1.957 0.075 -3.055 0.002 0.010 0.002
H -1.724 -0.332 -1.342 -0.003 -0.009 0.001
H -0.540 2.249 -0.624 -0.005 0.011 0.007
H 1.086 1.980 -1.267 0.009 0.012 -0.003
H -0.562 1.536 1.627 0.020 -0.117 0.159
H -0.133 -0.191 3.354 0.782 -0.351 -2.395
H 1.791 -2.638 0.423 0.007 0.010 -0.062
H 1.366 -0.902 -1.304 -0.008 0.010 0.021